**Reaction energies, computed (gas phase, 298.15 K, ±3 kJ/mol)**

{"reaction": "CC(=O)Oc1cnccc1C(=O)O + water (O) -> acetic acid (CC(=O)O) + O=C(O)c1ccncc1O", "type": "hydrolysis of the C(=O)-O bond", "reaction_enthalpy_kj_per_mol": -36, "gibbs_energy_of_reaction_kj_per_mol": -42}
{"reaction": "CC(=O)Oc1cnccc1C(=O)O -> 3-acetoxypyridine (CC(=O)Oc1cccnc1) + carbon dioxide (O=C=O)", "type": "loss of carbon dioxide", "reaction_enthalpy_kj_per_mol": -27, "gibbs_energy_of_reaction_kj_per_mol": -76}